Calculated bond strengths (isolated molecules, 298.15 K, ±0.4 kcal/mol)

OCCC(O)O

bond,radicals formed,bond dissociation enthalpy (kcal/mol)
O-H,[O]C(O)CCO + [H],106.9
O-H,[O]CCC(O)O + [H],105.5
C-H,OC[CH]C(O)O + [H],102.4
C-O,O[CH]CCO + [OH],99.2
C-O,[OH] + [CH2]CC(O)O,95.9
C-H,OCC[C](O)O + [H],94.5
C-C,[CH2]CO + O[CH]O,93.6
C-H,O[CH]CC(O)O + [H],92.9
C-C,[CH2]O + [CH2]C(O)O,90.0

OCCC1CO1

bond,radicals formed,bond dissociation enthalpy (kcal/mol)
O-H,[O]CCC1CO1 + [H],106.0
C-H,OCCC1[CH]O1 + [H],104.1
C-H,OCC[C]1CO1 + [H],102.4
C-H,OC[CH]C1CO1 + [H],98.9
C-C,[CH2]CO + [CH]1CO1,97.5
C-O,[OH] + [CH2]CC1CO1,95.5
C-H,O[CH]CC1CO1 + [H],92.9
C-C,[CH2]O + [CH2]C1CO1,85.6

C=C(C)C(F)Cl

bond,radicals formed,bond dissociation enthalpy (kcal/mol)
C-H,[CH]=C(C)C(F)Cl + [H],112.6
C-C,C=[C]C(F)Cl + [CH3],102.7
C-C,C=[C]C + F[CH]Cl,99.9
C-F,C=C(C)[CH]Cl + [F],98.9
C-H,[CH2]C(=C)C(F)Cl + [H],90.2
C-H,C=C(C)[C](F)Cl + [H],87.9
C-Cl,C=C(C)[CH]F + [Cl],71.9

CC#CC(F)Cl

bond,radicals formed,bond dissociation enthalpy (kcal/mol)
C-C,[CH3] + [C]#CC(F)Cl,128.1
C-C,[C]#CC + F[CH]Cl,120.0
C-F,CC#C[CH]Cl + [F],97.7
C-H,[CH2]C#CC(F)Cl + [H],91.7
C-H,CC#C[C](F)Cl + [H],89.3
C-Cl,CC#C[CH]F + [Cl],71.7

CN(C)C(F)Cl

bond,radicals formed,bond dissociation enthalpy (kcal/mol)
C-F,CN(C)[CH]Cl + [F],112.4
C-H,CN(C)[C](F)Cl + [H],98.6
C-H,[CH2]N(C)C(F)Cl + [H],95.1
C-N,C[N]C + F[CH]Cl,88.5
C-Cl,CN(C)[CH]F + [Cl],84.6
C-N,[CH3] + C[N]C(F)Cl,84.4

CP(C)C(F)Cl

bond,radicals formed,bond dissociation enthalpy (kcal/mol)
C-F,CP(C)[CH]Cl + [F],105.1
C-H,[CH2]P(C)C(F)Cl + [H],98.9
C-H,CP(C)[C](F)Cl + [H],93.9
C-Cl,CP(C)[CH]F + [Cl],81.2
C-P,[CH3] + C[P]C(F)Cl,75.4
C-P,C[P]C + F[CH]Cl,71.2